Geometry, computed (gas phase, Å, at the energy minimum)

13
C5H8
C -0.2866 -0.0131 1.3859
H -1.0077 -1.9574 0.8351
H 1.8420 0.3159 -1.4297
H -1.6024 -1.3745 2.3935
H 1.3756 1.8199 -2.2318
C -0.2371 0.4644 0.1682
H -1.0554 1.4244 -1.4589
C -0.1794 0.9288 -1.0542
C 1.0301 0.8281 -1.9398
H 0.0105 0.6327 2.2053
C -0.7373 -1.4043 1.7310
H 0.0522 -1.9483 2.2496
H 0.7955 0.2832 -2.8542

Structure: CC=C=CC

13
C5H6F2
C 1.7065 0.5034 -1.5439
H 2.0933 -0.9399 0.1067
C -0.7623 0.2483 1.1613
F -2.3789 -1.1762 2.0705
C -2.0083 -0.5330 0.9294
H -1.9094 -1.2706 0.1361
H 1.8235 -0.2160 -2.3535
C 0.3193 0.0274 0.4590
H -0.7987 0.9999 1.9398
C 1.3881 -0.2007 -0.2566
F -3.0360 0.3026 0.6143
H 2.6439 1.0515 -1.4536
H 0.9191 1.2034 -1.8096

Structure: CC=C=CC(F)F

17
C7H10
H 1.0522 3.9866 0.3962
C -0.2480 -2.7237 -0.4730
C 0.6239 -0.3698 0.0771
H -1.3401 -0.8150 -0.7313
C 0.2421 3.2857 0.1933
H -0.5445 3.8377 -0.3212
H 1.4643 -0.7989 0.6155
H 0.7837 -3.0417 -0.4577
C -0.8744 -2.3176 0.8276
H -0.2634 -2.3628 1.7168
C 0.6832 0.8865 -0.2902
H 1.1485 2.3855 -1.6236
C 0.7293 2.1433 -0.6523
H -0.8675 -3.2185 -1.2047
H -0.1497 2.9259 1.1412
H -1.9199 -2.5354 0.9803
C -0.5198 -1.2678 -0.1940

Structure: CC=C=CC1CC1

14
C6H7N
C -1.6298 -0.5397 -0.1734
H 2.5598 -0.6611 -1.3824
H -2.9470 1.1416 -0.0146
C -2.4426 0.4286 0.6369
N 3.4990 1.4516 0.7334
H 1.3878 0.6503 -1.4624
H -2.1534 -1.1597 -0.8929
C 2.8099 0.8166 0.0565
C -0.3350 -0.6836 -0.0615
H -3.2107 -0.0988 1.2017
H -1.8137 0.9776 1.3328
C 1.9307 -0.0027 -0.7823
H 1.3830 -1.5115 0.7586
C 0.9619 -0.8094 0.0497

Structure: CC=C=CCC#N

15
C5H9N
C 0.9613 -1.0808 -0.7031
C 0.5980 1.0687 0.7461
C 0.5107 -2.4559 -0.2995
H 1.3533 1.3645 1.4677
H 1.4681 -0.9813 -1.6572
H -1.2426 1.4609 -1.2324
N -1.6471 1.5317 -0.3073
H -1.0873 2.0264 1.6262
H -0.3088 2.9589 0.3761
C 0.7926 -0.0060 0.0253
H -0.1878 -2.8619 -1.0313
C -0.6285 1.9488 0.6389
H 1.3589 -3.1383 -0.2459
H 0.0230 -2.4342 0.6719
H -1.9639 0.5985 -0.0755

Structure: CC=C=CCN

17
C6H9NO
C -0.5839 -0.5997 0.3584
C 1.5172 -0.9492 1.8829
C -1.6701 0.1682 -1.6672
H 1.3895 0.9486 2.8755
O -2.7731 -0.1568 -1.2737
H -1.7866 1.8689 -2.9295
N -0.5396 -0.0262 -0.9212
H -2.0588 0.3339 -3.7450
H -0.4066 0.8274 -3.3134
C -1.4484 0.8364 -3.0005
C 0.4744 -0.7745 1.1117
C 2.0106 0.0568 2.8835
H 2.0673 -1.8826 1.8086
H 1.9983 -0.3679 3.8873
H -1.5783 -0.8886 0.6665
H 3.0394 0.3432 2.6646
H 0.3488 0.2621 -1.2884

Structure: CC=C=CNC(C)=O